**Heats of reaction, calculated (isolated molecules, 298.15 K, ±0.8 kcal/mol)**

reaction	type	heat of reaction (kcal/mol)	ΔG (kcal/mol)
O=[N+]([O-])COC[N+](=O)[O-] + chlorine, ClCl ⇌ O=[N+]([O-])COC(Cl)[N+](=O)[O-] + hydrogen chloride, Cl	chlorination of a saturated carbon	-23.7	-23.3
O=[N+]([O-])COC[N+](=O)[O-] + 3 hydrogen, [H][H] ⇌ NCOC[N+](=O)[O-] + 2 water, O	reduction of the nitro group with hydrogen	-111.2	-108.5
O=C(COP(=O)(O)O)OCC(F)(F)F + chlorine, ClCl ⇌ O=C(COP(=O)(O)O)OC(Cl)C(F)(F)F + hydrogen chloride, Cl	chlorination of a saturated carbon	-24.6	-23.8
O=C(COP(=O)(O)O)OCC(F)(F)F + methane, C ⇌ CC(F)(F)F + COC(=O)COP(=O)(O)O	exchange of groups with methane	-2.8	-4.6
O=C(COP(=O)(O)O)OCC(F)(F)F + methane, C ⇌ CC(=O)OCC(F)(F)F + methyl phosphate, COP(=O)(O)O	exchange of groups with methane	3.8	-1.1
O=C(COP(=O)(O)O)OCC(F)(F)F + water, O ⇌ O=C(O)COP(=O)(O)O + OCC(F)(F)F	hydrolysis of the C(=O)-O bond	1.0	-0.7
CC(=O)OC1CCCC(S(C)(=O)=O)O1 + chlorine, ClCl ⇌ CC(=O)OC1OC(S(C)(=O)=O)CCC1Cl + hydrogen chloride, Cl	chlorination of a saturated carbon	-26.5	-26.1
CC(=O)OC1CCCC(S(C)(=O)=O)O1 + methane, C ⇌ ethane, CC + CS(=O)(=O)C1CCCC(OC=O)O1	exchange of groups with methane	10.5	10.3
CC(=O)OC1CCCC(S(C)(=O)=O)O1 + chlorine, ClCl ⇌ CC(=O)OC1CC(Cl)CC(S(C)(=O)=O)O1 + hydrogen chloride, Cl	chlorination of a saturated carbon	-28.6	-28.5
CC(=O)OC1CCCC(S(C)(=O)=O)O1 + water, O ⇌ acetic acid, CC(=O)O + CS(=O)(=O)C1CCCC(O)O1	hydrolysis of the C(=O)-O bond	1.9	-0.1